Computed geometry (gas phase, Å, at the energy minimum):

36
C15H17N3S
C 2.91 -0.72 -2.65
H -2.87 -1.04 1.06
C -2.64 -0.22 1.74
C -1.32 -0.44 2.40
H 0.61 -2.05 0.78
H 0.73 -3.80 0.52
H -3.45 -0.15 2.47
C -0.17 0.24 2.11
H 3.60 0.80 -3.98
C 0.81 -0.32 2.96
C -0.12 1.28 1.05
N 0.29 -1.29 3.72
C 0.64 -2.83 0.03
N -1.01 -1.34 3.36
C -2.53 1.09 0.95
C 0.82 -0.28 -1.53
H -3.37 1.17 0.26
H -2.16 2.57 -1.06
H 1.67 2.29 -3.57
N -1.29 1.10 0.19
C 0.73 0.97 -2.17
H -2.57 1.94 1.65
H -0.12 2.29 1.48
C 2.82 0.50 -3.29
H 3.76 -1.37 -2.83
H 0.03 -0.58 -0.86
C -1.32 1.89 -0.97
H -0.56 2.60 -2.75
C 1.74 1.34 -3.06
S 2.10 -2.70 -1.01
C 1.90 -1.12 -1.77
H 0.78 1.19 0.45
H -1.61 -2.00 3.81
H 1.85 -0.08 3.06
C -0.41 1.87 -1.97
H -0.27 -2.82 -0.57

Structure: CSc1cccc(/C=C\N2CCc3[nH]ncc3C2)c1

36
C14H14ClN3O3S
C 2.70 1.98 0.44
C -0.40 -4.66 -1.70
H 2.58 3.20 3.12
H -3.31 -4.24 -2.99
C 2.29 -0.09 -0.70
H -3.46 2.27 0.59
H -1.68 -6.14 -2.50
C 1.34 2.11 0.70
H 4.23 0.77 -0.45
C -0.59 -3.30 -1.60
O -2.28 2.12 2.33
N -1.52 -5.17 -2.29
H 1.25 -2.68 -0.65
H 3.38 2.76 0.76
H -1.44 2.11 -1.33
H -0.96 -0.71 -1.37
C 0.92 0.02 -0.46
O -0.61 0.84 2.81
C -1.78 2.25 -0.31
H 2.65 -0.93 -1.28
N -1.83 -2.99 -2.13
H -1.49 3.26 0.01
N -1.31 1.44 2.02
C 0.31 -2.31 -1.04
Cl 0.91 -5.65 -1.24
S 0.79 3.57 1.55
H -1.51 0.25 0.38
C 0.44 1.13 0.27
O -3.17 2.07 -0.30
C -1.04 1.22 0.54
H 1.07 2.37 3.62
C -2.35 -4.12 -2.53
C 0.00 -1.01 -0.98
C 3.18 0.87 -0.24
C 1.49 3.27 3.18
H 1.23 4.14 3.79

Structure: CSc1cccc(/C=C/c2nc[nH]c2Cl)c1[C@H](CO)[N+](=O)[O-]

39
C15H22S2
H 0.98 2.24 -0.61
H -2.43 -4.67 -2.41
C -0.38 -1.96 -2.33
H 0.22 -6.59 -3.90
C 1.77 3.45 4.16
C -0.49 -5.89 -3.46
H -0.80 -6.27 -2.49
C -0.79 -3.28 -2.57
C 0.32 1.66 2.73
C -1.24 -1.03 -1.76
C -0.76 0.36 -1.47
H -0.03 0.63 2.65
H -0.51 2.55 0.25
C 2.53 3.73 2.87
H 0.75 -0.21 -0.05
H -1.60 1.06 -1.52
H -0.56 2.31 2.79
C -0.10 0.47 -0.09
H -0.05 0.68 -2.23
C -2.08 -3.66 -2.23
H 0.90 4.11 4.24
H 2.02 1.37 1.47
S 0.41 -4.34 -3.29
C 1.15 2.04 1.51
H 0.81 4.15 1.65
C -2.95 -2.73 -1.66
H -1.34 -5.78 -4.11
H -3.22 -0.71 -0.98
H 2.86 4.77 2.87
C 0.36 1.89 0.22
C -2.54 -1.43 -1.42
S 1.23 1.74 4.28
H 2.40 3.63 5.03
H 3.42 3.10 2.84
H -3.95 -3.03 -1.41
H -0.82 0.12 0.66
C 1.67 3.48 1.63
H 0.63 -1.66 -2.60
H 2.24 3.72 0.74

Structure: CSc1cccc(CCC[C@H]2CCCSC2)c1

52
C18H30N2OS
C 0.85 1.11 0.39
C 3.06 1.30 -2.48
H 4.51 -0.09 -3.23
C -1.15 1.95 -0.86
C -1.89 2.12 -2.02
H 2.86 1.78 -3.44
H 0.90 -1.05 0.30
H -3.56 -0.79 5.12
O 4.73 0.22 -1.19
H -3.41 -0.40 2.77
H 0.39 -0.24 4.10
C 0.62 -0.27 1.02
C -0.15 1.04 -3.29
H -0.67 -3.06 3.79
H 5.17 1.49 -2.77
C -1.07 -1.87 2.05
H -1.98 1.80 -4.13
H -1.53 2.31 0.08
C -1.39 1.66 -3.24
C 1.99 0.24 -2.19
H 0.08 -1.46 5.33
C -2.80 -1.24 4.48
C 4.45 0.72 -2.49
H -2.63 -2.27 4.84
N -1.62 -0.40 4.59
H 0.76 -2.33 3.11
H -0.86 1.95 -6.06
H 2.23 -0.26 -1.26
H 1.92 1.26 0.24
C -0.29 -2.14 3.35
H -1.48 -0.37 0.59
H -2.85 2.60 -1.99
S 0.55 0.45 -4.80
H -2.67 -3.21 2.58
H -3.06 -2.12 1.26
H 2.02 -0.52 -2.98
C -0.83 -0.49 1.45
C 0.61 0.86 -2.12
H -0.72 -2.61 1.32
H 1.28 -0.38 1.87
C -0.70 0.88 -6.02
H -1.64 0.36 -5.82
H 0.53 1.87 1.11
H -0.30 0.53 -6.97
C -0.31 -1.03 4.40
N -3.34 -1.34 3.14
C -2.57 -2.18 2.23
H 3.01 2.08 -1.71
H -1.63 0.11 5.45
H -1.11 0.28 2.18
H 5.60 -0.17 -1.19
C 0.10 1.32 -0.90

Structure: CSc1cccc(CCC[C@H]2CCNCNC2)c1CCCO